# Snake cut from silicon carbide, C17H44Si14, heated, 1.5 ps at each temperature, calculated

| temperature (K) | bonds left from before heating | pieces | outcome |
| --- | --- | --- | --- |
| 300 | 100% | 1 | holds its shape |
| 700 | 100% | 1 | holds its shape |
| 1100 | 100% | 1 | holds its shape |
| 1600 | 100% | 1 | bends but holds |
| 2200 | 100% | 1 | bends but holds |